# Calculated bonds broken and formed (isolated molecules, 298.15 K, bond dissociation enthalpies in kJ/mol, from a machine-learned potential, ±2 kJ/mol)

CC1COC(C(=O)O)C1 + Cl (hydrogen chloride) → CC1COC(C(=O)O)C1Cl + [H][H] (hydrogen)
Broken: C-H in CC1COC(C(=O)O)C1 417, Cl-H in Cl (hydrogen chloride) 431
Formed: C-Cl in CC1COC(C(=O)O)C1Cl 348, H-H in [H][H] (hydrogen) 435
ΔH = 848 - 783 = 65 kJ/mol

CC1COC(C2CC2)C1 + ClCl (chlorine) → CC1(Cl)COC(C2CC2)C1 + Cl (hydrogen chloride)
Broken: C-H in CC1COC(C2CC2)C1 403, Cl-Cl in ClCl (chlorine) 242
Formed: C-Cl in CC1(Cl)COC(C2CC2)C1 350, H-Cl in Cl (hydrogen chloride) 431
ΔH = 645 - 781 = -136 kJ/mol